## Bonds broken and formed, calculated (gas phase, 298.15 K, bond dissociation enthalpies in kcal/mol, ±0.6 kcal/mol)

COC(=O)OCc1cccs1 + [H][H] -> COC(=O)OC + c1ccsc1; broken C-C in COC(=O)OCc1cccs1 107.2, H-H in [H][H] 104.1; formed C-H in COC(=O)OC 99.8, C-H in c1ccsc1 117.9; ΔH 211.3 - 217.7 = -6.4 kcal/mol

COC(=O)C1CCCC(C2CC2)N1 + Br -> BrC1CC1 + COC(=O)C1CCCCN1; broken C-C in COC(=O)C1CCCC(C2CC2)N1 93.1, Br-H in Br 87.2; formed C-Br in BrC1CC1 77.5, C-H in COC(=O)C1CCCCN1 92.0; ΔH 180.3 - 169.5 = 10.8 kcal/mol

C#CC1CC(O)CO1 + CCl -> C + C#CC1(Cl)CC(O)CO1; broken H-C in C#CC1CC(O)CO1 83.8, C-Cl in CCl 83.6; formed H-C in C 104.7, C-Cl in C#CC1(Cl)CC(O)CO1 70.4; ΔH 167.4 - 175.1 = -7.7 kcal/mol

CSc1ccc2nc(C)[nH]c2c1 + BrBr -> CBr + CSc1ccc2nc(Br)[nH]c2c1; broken C-C in CSc1ccc2nc(C)[nH]c2c1 110.1, Br-Br in BrBr 46.0; formed C-Br in CBr 70.2, C-Br in CSc1ccc2nc(Br)[nH]c2c1 83.5; ΔH 156.1 - 153.7 = 2.4 kcal/mol